Computed reaction energies (isolated molecules, 298.15 K, ±2 to 5 kJ/mol)

| reaction | type | reaction enthalpy (kJ/mol) | Gibbs energy of reaction (kJ/mol) |
| --- | --- | --- | --- |
| N#Cc1ccc(O)cn1 + nitric acid, O[N+](=O)[O-] = N#Cc1ncc(O)cc1[N+](=O)[O-] + water, O | nitration of the aromatic ring with nitric acid | -87.5 | -81.9 |
| N#Cc1ccc(O)cn1 + chlorine, ClCl = N#Cc1ccc(O)c(Cl)n1 + hydrogen chloride, Cl | chlorination of the aromatic ring | -132.5 | -129.6 |
| N#Cc1ccc(O)cn1 + water, O = NC(=O)c1ccc(O)cn1 | addition of water to the C≡N bond | -101.5 | -54.4 |
| N#Cc1ccc(O)cn1 + chlorine, ClCl = N#Cc1cc(Cl)c(O)cn1 + hydrogen chloride, Cl | chlorination of the aromatic ring | -120.9 | -118.2 |
| Cc1nccc(S(C)(=O)=O)n1 + chlorine, ClCl = Cc1nccc(S(=O)(=O)CCl)n1 + hydrogen chloride, Cl | chlorination of a saturated carbon | -96.1 | -93.1 |
| Cc1nccc(S(C)(=O)=O)n1 + nitric acid, O[N+](=O)[O-] = Cc1ncc([N+](=O)[O-])c(S(C)(=O)=O)n1 + water, O | nitration of the aromatic ring with nitric acid | -74.4 | -67.8 |
| Cc1nccc(S(C)(=O)=O)n1 + chlorine, ClCl = CS(=O)(=O)c1ccnc(CCl)n1 + hydrogen chloride, Cl | chlorination of a saturated carbon | -103.8 | -99.1 |
| Cc1nccc(S(C)(=O)=O)n1 + chlorine, ClCl = Cc1nc(Cl)cc(S(C)(=O)=O)n1 + hydrogen chloride, Cl | chlorination of the aromatic ring | -126.0 | -123.5 |
| OCc1ccnc(C(F)(F)F)c1 + methane, C = methanol, CO + Cc1ccnc(C(F)(F)F)c1 | exchange of groups with methane | 16.0 | 6.2 |
| OCc1ccnc(C(F)(F)F)c1 + chlorine, ClCl = OCc1cc(C(F)(F)F)ncc1Cl + hydrogen chloride, Cl | chlorination of the aromatic ring | -120.5 | -117.3 |
| OCc1ccnc(C(F)(F)F)c1 + nitric acid, O[N+](=O)[O-] = O=[N+]([O-])c1cc(CO)cc(C(F)(F)F)n1 + water, O | nitration of the aromatic ring with nitric acid | -111.3 | -105.1 |
| OCc1ccnc(C(F)(F)F)c1 + nitric acid, O[N+](=O)[O-] = O=[N+]([O-])c1cnc(C(F)(F)F)cc1CO + water, O | nitration of the aromatic ring with nitric acid | -106.4 | -97.1 |
| CSN1CCN(N)CC1 + chlorine, ClCl = NN1CCN(SCCl)CC1 + hydrogen chloride, Cl | chlorination of a saturated carbon | -118.9 | -114.8 |
| CSN1CCN(N)CC1 + chlorine, ClCl = CSN1CCN(N)C(Cl)C1 + hydrogen chloride, Cl | chlorination of a saturated carbon | -149.3 | -145.3 |
| NC(=O)c1nc2ccc(-c3ccccc3)cc2[nH]1 + nitric acid, O[N+](=O)[O-] = NC(=O)c1nc2ccc(-c3ccc([N+](=O)[O-])cc3)cc2[nH]1 + water, O | nitration of the aromatic ring with nitric acid | -128.2 | -121.1 |
| NC(=O)c1nc2ccc(-c3ccccc3)cc2[nH]1 + nitric acid, O[N+](=O)[O-] = NC(=O)c1nc2ccc(-c3ccccc3[N+](=O)[O-])cc2[nH]1 + water, O | nitration of the aromatic ring with nitric acid | -109.1 | -102.5 |
| NC(=O)c1nc2ccc(-c3ccccc3)cc2[nH]1 + water, O = ammonia, N + O=C(O)c1nc2ccc(-c3ccccc3)cc2[nH]1 | hydrolysis of the C(=O)-N bond | 20.9 | 22.4 |
| NC(=O)c1nc2ccc(-c3ccccc3)cc2[nH]1 + methane, C = Cc1nc2ccc(-c3ccccc3)cc2[nH]1 + formamide, NC=O | exchange of groups with methane | 46.8 | 33.6 |
| O=CCC(=O)SCC(F)(F)F + hydrogen cyanide, C#N = N#CC(O)CC(=O)SCC(F)(F)F | addition of hydrogen cyanide to the carbonyl group | -61.6 | -10.9 |
| O=CCC(=O)SCC(F)(F)F + chlorine, ClCl = O=CC(Cl)C(=O)SCC(F)(F)F + hydrogen chloride, Cl | chlorination of a saturated carbon | -89.1 | -87.2 |
| O=CCC(=O)SCC(F)(F)F + hydrogen peroxide, OO = O=C(O)CC(=O)SCC(F)(F)F + water, O | oxidation of the C(=O)-H group with hydrogen peroxide | -364.6 | -357.9 |
| O=CCC(=O)SCC(F)(F)F + chlorine, ClCl = O=CCC(=O)SC(Cl)C(F)(F)F + hydrogen chloride, Cl | chlorination of a saturated carbon | -89.1 | -85.8 |
| CC(=O)OOCC#N + chlorine, ClCl = N#CCOOC(=O)CCl + hydrogen chloride, Cl | chlorination of a saturated carbon | -86.3 | -83.1 |
| CC(=O)OOCC#N + methane, C = acetonitrile, CC#N + COOC(C)=O | exchange of groups with methane | -8.8 | -14.1 |
| CC(=O)OOCC#N + water, O = CC(=O)OOCC(N)=O | addition of water to the C≡N bond | -102.8 | -53.3 |
| CC(=O)OOCC#N + hydrogen, [H][H] = acetic acid, CC(=O)O + N#CCO | reduction of the peroxide with hydrogen | -316.9 | -332.1 |